Electron affinities of radicals (computed, gas phase, 298.15 K, machine-learned potential, ±0.5 kcal/mol)

| radical | anion | electron affinity (kcal/mol) |
| --- | --- | --- |
| O=C(O)[C](CO)CC1CC1 | O=C(O)[C-](CO)CC1CC1 | 45.4 |
| O=C(O)[C](CO)C(=O)O | O=C(O)[C-](CO)C(=O)O | 78.0 |
| O=C(O)[C](CF)C(=O)O | O=C(O)[C-](CF)C(=O)O | 81.9 |
| [O]C(=O)C(CO)CC1CC1 | O=C([O-])C(CO)CC1CC1 | 90.6 |
| [O]C(=O)C(CCl)Cc1cccs1 | O=C([O-])C(CCl)Cc1cccs1 | 91.4 |
| [O]C(=O)C(CF)C(=O)O | O=C([O-])C(CF)C(=O)O | 110.0 |